Distorted molecules: calculated positions (Å), displacements from the relaxed shape (Å), forces (kcal/mol/Å, ±0.2) and work on the way back, half of force times distance (kcal/mol); atoms in the order of the SMILES, hydrogens last

# CO[C@@H]1NC(=O)[C@H]1c1ccc([N+](=O)[O-])cc1

Positions:
C1 0.843 -4.053 -0.238
O2 0.884 -2.845 0.443
C3 0.922 -1.761 -0.374
N4 2.193 -1.551 -1.117
C5 2.321 -0.233 -0.637
O6 3.237 0.569 -0.790
C7 1.123 -0.437 0.347
C8 0.141 0.606 0.425
C9 -1.203 0.300 0.667
C10 -2.140 1.217 0.708
C11 -1.873 2.578 0.354
N12 -2.874 3.653 0.353
O13 -4.058 3.246 0.701
O14 -2.525 4.705 0.191
C15 -0.505 2.962 0.096
C16 0.430 2.014 0.113
H17 -0.070 -4.046 -0.882
H18 0.814 -4.877 0.455
H19 1.714 -4.211 -0.930
H20 -0.027 -1.737 -0.976
H21 2.475 -1.881 -1.930
H22 1.546 -0.613 1.416
H23 -1.425 -0.757 0.909
H24 -3.200 1.030 0.870
H25 -0.321 4.008 -0.047
H26 1.486 2.263 -0.101

Displacements:
C1 0.025 0.019 0.024
O2 -0.031 0.013 -0.017
C3 0.014 -0.010 0.000
N4 0.058 -0.035 0.019
C5 -0.050 0.044 -0.042
O6 0.069 -0.015 0.057
C7 -0.065 -0.003 -0.033
C8 0.006 -0.025 0.049
C9 -0.015 0.003 -0.005
C10 0.037 -0.052 0.016
C11 -0.056 -0.002 -0.062
N12 -0.017 0.036 -0.079
O13 -0.054 -0.018 0.037
O14 -0.013 -0.062 -0.022
C15 0.009 0.017 -0.028
C16 -0.036 0.055 0.008
H17 0.016 0.042 -0.005
H18 0.043 -0.003 -0.013
H19 0.022 0.008 -0.032
H20 -0.040 0.010 0.028
H21 -0.007 0.033 0.064
H22 0.016 0.046 0.024
H23 0.021 -0.027 0.018
H24 0.004 -0.002 -0.045
H25 -0.041 0.031 0.038
H26 -0.004 0.048 0.026

Forces:
C1 -7.2 -9.6 -46.0
O2 14.7 -3.1 31.6
C3 -26.5 6.4 -27.6
N4 -60.4 72.2 116.5
C5 56.7 -10.4 12.6
O6 -50.0 -22.1 -1.0
C7 72.2 -5.3 37.6
C8 -46.7 78.1 -29.5
C9 71.5 -80.4 14.3
C10 -91.7 110.2 -22.1
C11 57.7 -29.2 3.2
N12 -98.5 -219.3 69.3
O13 50.8 29.7 -25.1
O14 42.8 184.4 -35.6
C15 -91.6 17.8 12.9
C16 66.1 -82.7 8.5
H17 10.9 -8.2 8.4
H18 -2.0 -0.2 6.9
H19 -11.6 6.9 15.6
H20 20.5 -1.8 -2.6
H21 35.5 -44.2 -104.6
H22 -10.5 0.3 -40.3
H23 -1.9 16.7 -4.5
H24 7.5 -7.6 4.3
H25 8.0 4.3 -6.5
H26 -16.1 -3.0 3.8

Work:
C1 0.7
O2 0.5
C3 0.2
N4 1.9
C5 1.9
O6 1.6
C7 3.0
C8 1.8
C9 0.7
C10 4.7
C11 1.7
N12 5.8
O13 2.1
O14 5.6
C15 0.4
C16 3.4
H17 0.1
H18 0.1
H19 0.3
H20 0.5
H21 4.2
H22 0.6
H23 0.3
H24 0.1
H25 0.2
H26 0.0

Sum of the work: 42.5 kcal/mol. Energy above the relaxed shape: 41.2 kcal/mol

# NC[C@@H]1C[C@H]1/C=C/[N+](=O)[O-]

Positions:
N1 -1.910 0.032 -2.041
C2 -1.253 -1.010 -1.585
C3 -0.053 -0.901 -0.878
C4 0.652 -1.759 0.111
C5 -0.162 -0.533 0.659
C6 0.486 0.383 1.403
C7 1.359 1.472 0.945
N8 1.797 2.456 1.783
O9 2.295 3.232 1.250
O10 1.924 2.087 3.014
H11 -2.735 -0.108 -2.556
H12 -2.493 0.547 -1.181
H13 -1.861 -1.787 -1.035
H14 -0.739 -1.606 -2.577
H15 0.656 -0.003 -1.266
H16 1.626 -1.585 0.332
H17 0.251 -2.718 0.153
H18 -1.268 -0.872 0.875
H19 0.401 0.315 2.561
H20 1.287 1.679 -0.120

Displacements:
N1 0.089 -0.090 -0.065
C2 -0.001 0.071 0.040
C3 -0.006 -0.193 -0.067
C4 0.067 -0.040 0.017
C5 0.047 0.028 -0.015
C6 -0.013 -0.083 -0.053
C7 0.195 -0.017 0.017
N8 -0.077 0.029 -0.001
O9 -0.155 -0.109 0.043
O10 0.064 -0.175 0.019
H11 0.067 -0.002 -0.009
H12 -0.145 -0.024 -0.042
H13 -0.023 0.035 0.028
H14 0.193 -0.045 -0.026
H15 0.035 0.010 0.032
H16 -0.030 0.099 0.114
H17 0.111 -0.017 -0.001
H18 -0.094 -0.030 -0.204
H19 -0.098 -0.062 0.026
H20 0.037 -0.068 -0.007

Forces:
N1 -87.8 175.1 59.7
C2 25.7 -209.1 -62.3
C3 141.3 160.6 63.7
C4 -83.7 28.6 -21.9
C5 -111.8 -131.2 -79.3
C6 102.4 148.5 84.1
C7 -152.7 -159.2 -20.7
N8 -101.6 -330.3 218.9
O9 189.0 361.3 -163.9
O10 -15.4 39.9 -19.8
H11 -13.9 -26.5 -33.3
H12 56.9 -28.6 -50.7
H13 5.0 4.9 -12.2
H14 -45.8 23.4 44.1
H15 -34.0 -55.5 2.8
H16 66.1 1.4 -1.8
H17 -9.1 -36.2 18.0
H18 53.0 19.0 15.0
H19 1.9 5.6 -48.0
H20 14.3 8.1 7.8

Work:
N1 13.7
C2 8.7
C3 18.1
C4 3.6
C5 3.9
C6 9.1
C7 13.7
N8 1.0
O9 37.9
O10 4.2
H11 0.3
H12 2.7
H13 0.1
H14 5.5
H15 0.8
H16 1.0
H17 0.2
H18 4.3
H19 0.9
H20 0.0

Sum of the work: 129.6 kcal/mol. Energy above the relaxed shape: 126.6 kcal/mol